**Bond strengths (computed, isolated molecules, 298.15 K, ±2 kJ/mol)**

**CN(C)C1CCCCC1S**

bond	radicals formed	bond dissociation enthalpy (kJ/mol)
C-S	CN(C)C1[CH]CCCC1 + [SH] (sulfanyl radical)	316.9
C-N	[CH3] (methyl radical) + C[N]C1CCCCC1S	320.0
C-N	C[N]C + SC1[CH]CCCC1	327.0
S-H	CN(C)C1CCCCC1[S] + [H] (hydrogen atom)	366.6
C-H	CN(C)[C]1CCCCC1S + [H] (hydrogen atom)	379.9
C-H	[CH2]N(C)C1CCCCC1S + [H] (hydrogen atom)	382.5
C-H	CN(C)C1CCCC[C]1S + [H] (hydrogen atom)	384.2
C-H	CN(C)C1[CH]CCCC1S + [H] (hydrogen atom)	414.1
C-H	CN(C)C1C[CH]CCC1S + [H] (hydrogen atom)	414.5
C-H	CN(C)C1CC[CH]CC1S + [H] (hydrogen atom)	415.2
C-H	CN(C)C1CCC[CH]C1S + [H] (hydrogen atom)	418.5

**CC(C)c1nccc(C#N)n1**

bond	radicals formed	bond dissociation enthalpy (kJ/mol)
C-C	[CH3] (methyl radical) + C[CH]c1nccc(C#N)n1	324.9
C-H	C[C](C)c1nccc(C#N)n1 + [H] (hydrogen atom)	356.9
C-C	C[CH]C (isopropyl radical) + N#Cc1ccn[c]n1	427.5
C-H	[CH2]C(C)c1nccc(C#N)n1 + [H] (hydrogen atom)	428.9
C-H	CC(C)c1n[c]cc(C#N)n1 + [H] (hydrogen atom)	446.9
C-H	CC(C)c1nc[c]c(C#N)n1 + [H] (hydrogen atom)	485.1
C-C	CC(C)c1n[c]ccn1 + [C]#N	515.8

**C#CCC(N)C=O**

bond	radicals formed	bond dissociation enthalpy (kJ/mol)
C-C	C#C[CH2] + N[CH]C=O	225.7
C-H	C#CC[C](N)C=O + [H] (hydrogen atom)	308.6
C-C	C#CC[CH]N + [CH]=O (formyl radical)	319.0
C-N	C#CC[CH]C=O + [NH2] (amino radical)	328.4
C-H	C#CCC(N)[C]=O + [H] (hydrogen atom)	371.3
C-H	C#C[CH]C(N)C=O + [H] (hydrogen atom)	373.8
N-H	C#CCC([NH])C=O + [H] (hydrogen atom)	424.5
C-C	[C]#C + [CH2]C(N)C=O	525.0
C-H	[C]#CCC(N)C=O + [H] (hydrogen atom)	557.4